# Proton affinities (computed, gas phase, 298.15 K, ±0.019 eV)

## OB(O)C1C=C1c1ccncc1

ion formed: atom | proton affinity (eV)
OB(O)C1C=C1c1cc[nH+]cc1: N | 9.823
OB([OH2+])C1C=C1c1ccncc1: O | 8.069

## OC1=CC1C1CC1

[OH2+]C1=CC1C1CC1: O | 7.384

## OC1=CC1CF

[OH2+]C1=CC1CF: O | 7.199